Computed conformers (gas phase, atoms numbered as in the SMILES, hydrogens last, ±0.004 eV):

**O=C(O)CC(=O)/C=C/CS**

conformer	shape	energy above the lowest (eV)
1	O1-C2-O3-H11 177°; O1-C2-C4-C5 -172°; C2-C4-C5-O6 -7°; C4-C5-C7-C8 1°; C7-C8-C9-S10 -117°; hydrogen bond O3-H···O6 1.71 Å	0.000
2	O1-C2-O3-H11 180°; O1-C2-C4-C5 180°; C2-C4-C5-O6 1°; C4-C5-C7-C8 -179°; C7-C8-C9-S10 -116°; hydrogen bond O3-H···O6 1.72 Å	0.013
3	O1-C2-O3-H11 -1°; O1-C2-C4-C5 -3°; C2-C4-C5-O6 107°; C4-C5-C7-C8 -6°; C7-C8-C9-S10 -118°	0.029
4	O1-C2-O3-H11 1°; O1-C2-C4-C5 -5°; C2-C4-C5-O6 -105°; C4-C5-C7-C8 0°; C7-C8-C9-S10 -118°	0.037
5	O1-C2-O3-H11 0°; O1-C2-C4-C5 -8°; C2-C4-C5-O6 -119°; C4-C5-C7-C8 177°; C7-C8-C9-S10 -115°	0.045

18
O=C(O)CC(=O)/C=C/CS conformer 1, 0.000 eV
O 2.4242 2.5068 -1.9592
C 1.5381 1.7178 -2.1380
O 1.0549 1.4500 -3.3471
C 0.9126 0.9995 -0.9440
C -0.0788 -0.1156 -1.1902
O -0.4982 -0.3758 -2.3104
C -0.5651 -0.9027 -0.0467
C -0.2063 -0.6941 1.2261
C -0.7454 -1.4861 2.3638
S -1.6923 -0.4323 3.5046
H 0.3728 0.7526 -3.2579
H 0.4212 1.7675 -0.3425
H 1.7372 0.6325 -0.3344
H -1.2660 -1.6861 -0.3085
H 0.4819 0.1018 1.4841
H -1.3555 -2.3172 2.0197
H 0.0656 -1.8827 2.9742
H -2.6010 -0.0359 2.6067

18
O=C(O)CC(=O)/C=C/CS conformer 2, 0.013 eV
O -2.4472 -0.4137 -3.6119
C -1.6724 0.1879 -2.9210
O -1.2537 1.4141 -3.2205
C -1.1303 -0.4514 -1.6472
C -0.1496 0.3093 -0.7875
O 0.2265 1.4397 -1.0594
C 0.3277 -0.4012 0.4156
C 1.1785 0.1811 1.2681
C 1.6748 -0.4638 2.5108
S 1.1287 0.4535 3.9838
H -0.6331 1.7087 -2.5225
H -1.9899 -0.7207 -1.0298
H -0.6765 -1.4031 -1.9308
H -0.0375 -1.4067 0.5863
H 1.5062 1.1941 1.0654
H 1.3666 -1.5041 2.5790
H 2.7628 -0.4227 2.5560
H -0.1816 0.2990 3.7655

18
O=C(O)CC(=O)/C=C/CS conformer 3, 0.029 eV
O -0.0281 -2.2501 -0.0672
C -0.4633 -1.8434 0.9758
O -0.1570 -2.3942 2.1664
C -1.4143 -0.6872 1.1462
C -1.7336 -0.0146 -0.1757
O -2.8269 -0.1640 -0.6827
C -0.7077 0.8126 -0.8343
C 0.4799 1.1172 -0.2998
C 1.5206 1.9015 -1.0169
S 3.0284 0.9081 -1.2476
H 0.4314 -3.1372 1.9804
H -0.9878 0.0090 1.8684
H -2.3439 -1.0689 1.5645
H -0.9825 1.1686 -1.8198
H 0.7585 0.7518 0.6819
H 1.1548 2.2627 -1.9747
H 1.8485 2.7566 -0.4261
H 2.4230 -0.1284 -1.8388

18
O=C(O)CC(=O)/C=C/CS conformer 4, 0.037 eV
O 0.9010 2.1519 -0.9923
C -0.1443 1.8166 -1.4792
O -1.0928 2.6942 -1.8611
C -0.5835 0.4013 -1.7491
C 0.5046 -0.6101 -1.4380
O 1.1187 -1.1307 -2.3474
C 0.7967 -0.9661 -0.0387
C 0.1625 -0.4584 1.0234
C 0.4740 -0.8484 2.4247
S -0.9621 -1.6107 3.2423
H -0.7415 3.5738 -1.6725
H -0.8337 0.3143 -2.8044
H -1.4922 0.2119 -1.1764
H 1.5935 -1.6901 0.0816
H -0.6351 0.2648 0.9007
H 1.3304 -1.5160 2.4712
H 0.6908 0.0316 3.0300
H -1.0871 -2.6299 2.3854

**O=C(O)CC(=O)/C=C\CS**

conformer	shape	energy above the lowest (eV)
1	O1-C2-O3-H11 179°; O1-C2-C4-C5 -173°; C2-C4-C5-O6 -8°; C4-C5-C7-C8 -166°; C7-C8-C9-S10 -96°; hydrogen bond O3-H···O6 1.72 Å	0.000
2	O1-C2-O3-H11 0°; O1-C2-C4-C5 8°; C2-C4-C5-O6 112°; C4-C5-C7-C8 -161°; C7-C8-C9-S10 -94°	0.020
3	O1-C2-O3-H11 -1°; O1-C2-C4-C5 -6°; C2-C4-C5-O6 105°; C4-C5-C7-C8 142°; C7-C8-C9-S10 -107°	0.028
4	O1-C2-O3-H11 1°; O1-C2-C4-C5 4°; C2-C4-C5-O6 -112°; C4-C5-C7-C8 -171°; C7-C8-C9-S10 113°	0.046

18
O=C(O)CC(=O)/C=C\CS conformer 1, 0.000 eV
O 1.9052 3.6975 -0.2135
C 1.3366 2.7452 0.2430
O 0.8521 2.7308 1.4825
C 1.1625 1.4849 -0.5983
C 0.3195 0.3450 -0.0750
O -0.1155 0.3268 1.0710
C 0.0936 -0.7563 -1.0230
C -0.8260 -1.7243 -0.8750
C -1.8067 -1.8699 0.2371
S -1.1675 -3.0201 1.4964
H 0.4131 1.8690 1.6325
H 0.7872 1.7924 -1.5746
H 2.1643 1.0908 -0.7897
H 0.7246 -0.7643 -1.9023
H -0.8603 -2.4959 -1.6349
H -2.0466 -0.9262 0.7119
H -2.7194 -2.3351 -0.1291
H -0.2168 -2.1904 1.9410

18
O=C(O)CC(=O)/C=C\CS conformer 2, 0.020 eV
O -1.7733 1.6831 1.1772
C -0.6760 2.1212 1.3974
O -0.4585 3.2120 2.1551
C 0.6200 1.5480 0.8884
C 0.4010 0.4336 -0.1186
O 0.7043 0.6050 -1.2844
C -0.1718 -0.8250 0.3949
C -0.0890 -2.0068 -0.2356
C 0.5955 -2.2784 -1.5323
S -0.5797 -2.1716 -2.9197
H -1.3268 3.5221 2.4426
H 1.2018 2.3406 0.4235
H 1.1789 1.1784 1.7508
H -0.6945 -0.7661 1.3396
H -0.5784 -2.8555 0.2273
H 0.9651 -3.3015 -1.5548
H 1.4146 -1.5937 -1.7203
H -0.7334 -0.8455 -2.8312

18
O=C(O)CC(=O)/C=C\CS conformer 3, 0.028 eV
O -1.4240 -0.8071 1.0574
C -1.2837 -1.6936 0.2566
O -2.1883 -2.6718 0.0790
C -0.0956 -1.8714 -0.6528
C 0.8501 -0.6917 -0.5225
O 1.8914 -0.8103 0.0884
C 0.3937 0.5667 -1.1525
C 0.5867 1.7868 -0.6332
C 1.2520 2.0919 0.6634
S -0.0079 2.6163 1.8715
H -2.9030 -2.5041 0.7068
H -0.4570 -1.9894 -1.6748
H 0.4241 -2.7839 -0.3654
H -0.2192 0.4654 -2.0398
H 0.1372 2.6333 -1.1387
H 1.8163 1.2517 1.0484
H 1.9179 2.9475 0.5625
H -0.6906 1.4639 1.8457

18
O=C(O)CC(=O)/C=C\CS conformer 4, 0.046 eV
O -0.0911 1.9378 -1.3552
C 1.0832 1.9128 -1.1014
O 1.9888 2.6850 -1.7308
C 1.7353 1.0489 -0.0550
C 0.7347 0.1171 0.6042
O 0.4364 0.2794 1.7706
C 0.2004 -0.9581 -0.2593
C -0.8138 -1.7848 0.0370
C -1.6480 -1.7853 1.2699
S -3.3520 -1.2926 0.8529
H 1.4962 3.2233 -2.3636
H 2.1758 1.6928 0.7038
H 2.5402 0.4844 -0.5286
H 0.6596 -1.0467 -1.2358
H -1.1132 -2.5006 -0.7201
H -1.2489 -1.1440 2.0443
H -1.7485 -2.7996 1.6555
H -3.0352 -0.0698 0.4115

**C[Si](C)(C)[C@H]1NC[C@H]1S(C)(=O)=O**

conformer	shape	energy above the lowest (eV)
1	C1-Si2-C5-N6 -169°; C7-C8-S9-C10 -71°	0.000
2	C1-Si2-C5-N6 -173°; C7-C8-S9-C10 179°	0.010
3	C1-Si2-C5-N6 -44°; C7-C8-S9-C10 177°	0.065
4	C1-Si2-C5-N6 62°; C7-C8-S9-C10 -83°	0.073
5	C1-Si2-C5-N6 173°; C7-C8-S9-C10 173°	0.118